## Calculated effects of one substituent (gas phase, 298.15 K, from a machine-learned potential, ±0.5 kcal/mol)

### Bond dissociation enthalpy

substituent,molecule,product,bond dissociation enthalpy (kcal/mol)
tert-butyl,CC(C)(C)CNCC(=O)O,CC(C)(C)C[NH] + [CH2]C(=O)O,78.3
methoxycarbonyl,COC(=O)CNCC(=O)O,COC(=O)C[NH] + [CH2]C(=O)O,78.5
cyclopropyl,O=C(O)CNCC1CC1,[CH2]C(=O)O + [NH]CC1CC1,79.2
hydroxymethyl,O=C(O)CNCCO,[CH2]C(=O)O + [NH]CCO,79.4
methoxy,COCNCC(=O)O,COC[NH] + [CH2]C(=O)O,80.5
cyano,N#CCNCC(=O)O,N#CC[NH] + [CH2]C(=O)O,80.8
fluoro,O=C(O)CNCF,[CH2]C(=O)O + [NH]CF,81.5
acetoxy,CC(=O)OCNCC(=O)O,CC(=O)OC[NH] + [CH2]C(=O)O,81.8

substituent,molecule,product,bond dissociation enthalpy (kcal/mol)
H,CP(C)C1C=CCC1,CP(C)[C]1C=CCC1 + [H],81.6
trimethylsilyl,CP(C)C1CCC=C1[Si](C)(C)C,CP(C)[C]1CCC=C1[Si](C)(C)C + [H],82.3
chloro,CP(C)C1CCC=C1Cl,CP(C)[C]1CCC=C1Cl + [H],82.4
4-fluorophenyl,CP(C)C1CCC=C1c1ccc(F)cc1,CP(C)[C]1CCC=C1c1ccc(F)cc1 + [H],82.7
4-aminophenyl,CP(C)C1CCC=C1c1ccc(N)cc1,CP(C)[C]1CCC=C1c1ccc(N)cc1 + [H],82.9
trifluoromethyl,CP(C)C1CCC=C1C(F)(F)F,CP(C)[C]1CCC=C1C(F)(F)F + [H],83.0
4-pyridyl,CP(C)C1CCC=C1c1ccncc1,CP(C)[C]1CCC=C1c1ccncc1 + [H],83.0
methylthio,CSC1=CCCC1P(C)C,CSC1=CCC[C]1P(C)C + [H],83.2

### Proton affinity

substituent,molecule,product,proton affinity (kcal/mol)
methylsulfonyl,CS(=O)(=O)COC(=O)CS(C)(=O)=O,CS(=O)(=O)COC(=[OH+])CS(C)(=O)=O,193.8
carboxy,CS(=O)(=O)CC(=O)OCC(=O)O,CS(=O)(=O)CC(=[OH+])OCC(=O)O,199.0
acetoxy,CC(=O)OCOC(=O)CS(C)(=O)=O,CC(=O)OCOC(=[OH+])CS(C)(=O)=O,199.6
vinyl,C=CCOC(=O)CS(C)(=O)=O,C=CCOC(=[OH+])CS(C)(=O)=O,201.3
acetamido,CC(=O)NCOC(=O)CS(C)(=O)=O,CC(=O)NCOC(=[OH+])CS(C)(=O)=O,202.6
cyclopropyl,CS(=O)(=O)CC(=O)OCC1CC1,CS(=O)(=O)CC(=[OH+])OCC1CC1,203.0
acetyl,CC(=O)COC(=O)CS(C)(=O)=O,CC(=O)COC(=[OH+])CS(C)(=O)=O,203.1
benzyl,CS(=O)(=O)CC(=O)OCCc1ccccc1,CS(=O)(=O)CC(=[OH+])OCCc1ccccc1,204.8